Vibrations of CS(=O)(=O)c1nsnc1/C=C\CCc1cncc([N+](=O)[O-])c1, C12H12N4O4S2 (calculated, isolated molecules, harmonic)

Frequencies (harmonic, cm-1): 23, 40, 62, 72, 79, 85, 95, 124, 129, 150, 177, 190, 203, 212, 242, 254, 302, 311, 336, 341, 363, 396, 407, 426, 481, 489, 499, 541, 554, 562, 566, 601, 674, 680, 714, 720, 758, 769, 788, 806, 810, 843, 861, 892, 913, 929, 947, 979, 982, 986, 989, 1004, 1020, 1043, 1054, 1104, 1132, 1164, 1186, 1194, 1226, 1255, 1276, 1288, 1308, 1336, 1354, 1360, 1365, 1372, 1375, 1394, 1451, 1455, 1458, 1460, 1491, 1494, 1505, 1514, 1592, 1624, 1655, 1695, 3046, 3062, 3063, 3095, 3129, 3153, 3158, 3168, 3184, 3191, 3213, 3218
Zero-point energy: 153.3 kcal/mol
Entropy at 298.15 K (vibrations below 60 cm^-1 counted as 60): 608.1 J/(mol K)
Rotational constants (GHz): 0.309, 0.282, 0.220